Conformers (computed, gas phase, atoms numbered as in the SMILES, hydrogens last, machine-learned potential, ±0.4 kJ/mol)

CP(C)/C=C/C=C/C=O:

conformer  shape                                                   ΔE (kJ/mol)
1          C1-P2-C4-C5 -131°; C4-C5-C6-C7 -180°; C6-C7-C8-O9 180°  0.00
2          C1-P2-C4-C5 -130°; C4-C5-C6-C7 -180°; C6-C7-C8-O9 0°    7.32
3          C1-P2-C4-C5 -128°; C4-C5-C6-C7 -24°; C6-C7-C8-O9 -179°  11.69
4          C1-P2-C4-C5 51°; C4-C5-C6-C7 180°; C6-C7-C8-O9 180°     11.73
5          C1-P2-C4-C5 -126°; C4-C5-C6-C7 -8°; C6-C7-C8-O9 -179°   12.18

CP(C)/C=C/C=C\C=O:

conformer  shape                                                   ΔE (kJ/mol)
1          C1-P2-C4-C5 -130°; C4-C5-C6-C7 -180°; C6-C7-C8-O9 179°  0.00
2          C1-P2-C4-C5 125°; C4-C5-C6-C7 43°; C6-C7-C8-O9 -171°    11.19
3          C1-P2-C4-C5 51°; C4-C5-C6-C7 180°; C6-C7-C8-O9 -180°    11.95
4          C1-P2-C4-C5 -131°; C4-C5-C6-C7 32°; C6-C7-C8-O9 -25°    23.10

CP(C)/C=C\C=C\C=O:

conformer  shape                                                  ΔE (kJ/mol)
1          C1-P2-C4-C5 130°; C4-C5-C6-C7 179°; C6-C7-C8-O9 180°   0.00
2          C1-P2-C4-C5 -179°; C4-C5-C6-C7 -176°; C6-C7-C8-O9 -4°  11.47
3          C1-P2-C4-C5 104°; C4-C5-C6-C7 -33°; C6-C7-C8-O9 179°   17.10
4          C1-P2-C4-C5 52°; C4-C5-C6-C7 180°; C6-C7-C8-O9 180°    21.62

CS(=O)(=O)c1c(CO)cccc1/N=C\c1cnc2[nH]nnc2c1:

conformer  shape                                                                                                                              ΔE (kJ/mol)
1          C1-S2-C5-C6 115°; C5-C6-C7-O8 -66°; C6-C7-O8-H29 87°; C11-C12-N13-C14 76°; N13-C14-C15-C16 -160°; hydrogen bond O8-H···O3 1.95 Å   0.00
2          C1-S2-C5-C6 -115°; C5-C6-C7-O8 -74°; C6-C7-O8-H29 81°; C11-C12-N13-C14 -75°; N13-C14-C15-C16 158°; hydrogen bond O8-H···O4 1.97 Å  0.59
3          C1-S2-C5-C6 114°; C5-C6-C7-O8 74°; C6-C7-O8-H29 -82°; C11-C12-N13-C14 69°; N13-C14-C15-C16 33°; hydrogen bond O8-H···O4 1.97 Å     0.98
4          C1-S2-C5-C6 117°; C5-C6-C7-O8 -178°; C6-C7-O8-H29 -177°; C11-C12-N13-C14 75°; N13-C14-C15-C16 -158°                                10.13